Conformers, calculated (isolated molecules, atoms numbered as in the SMILES, hydrogens last, ±0.4 kJ/mol)

OCC[C@@]1(COc2ccc[nH]2)[C@@H](Cl)N[C@H](Cl)[C@@H]1Cl

conformer: shape | energy above the lowest (kJ/mol)
1: H19-O1-C2-C3 179°; O1-C2-C3-C4 -70°; C2-C3-C4-C5 59°; C3-C4-C5-O6 59°; C4-C5-O6-C7 -175° | 0.00
2: H19-O1-C2-C3 45°; O1-C2-C3-C4 49°; C2-C3-C4-C5 152°; C3-C4-C5-O6 61°; C4-C5-O6-C7 -177° | 0.37
3: H19-O1-C2-C3 64°; O1-C2-C3-C4 -177°; C2-C3-C4-C5 -58°; C3-C4-C5-O6 -39°; C4-C5-O6-C7 -178° | 1.02
4: H19-O1-C2-C3 176°; O1-C2-C3-C4 61°; C2-C3-C4-C5 -71°; C3-C4-C5-O6 -42°; C4-C5-O6-C7 -178° | 4.90
5: H19-O1-C2-C3 176°; O1-C2-C3-C4 80°; C2-C3-C4-C5 82°; C3-C4-C5-O6 -67°; C4-C5-O6-C7 -179° | 8.94

CC(C)C[C@@H](C)Cl

1: C1-C2-C4-C5 -57°; C2-C4-C5-C6 179° | 0.00
2: C1-C2-C4-C5 -179°; C2-C4-C5-C6 61° | 2.92
3: C1-C2-C4-C5 -173°; C2-C4-C5-C6 155° | 9.59
4: C1-C2-C4-C5 94°; C2-C4-C5-C6 -56° | 10.79
5: C1-C2-C4-C5 -56°; C2-C4-C5-C6 164° | 12.15

CCC(=O)[C@@H]1C[C@@H](OC)CCN[C@@]2(C(N)=O)CC[C@H]12

1: C1-C2-C3-O4 79°; C2-C3-C5-C6 4°; C6-C7-O8-C9 -66°; N12-C13-C14-N15 23°; C13-C14-N15-H37 2° | 0.00
2: C1-C2-C3-O4 -32°; C2-C3-C5-C6 -166°; C6-C7-O8-C9 -80°; N12-C13-C14-N15 14°; C13-C14-N15-H37 -7° | 1.97
3: C1-C2-C3-O4 20°; C2-C3-C5-C6 -150°; C6-C7-O8-C9 -80°; N12-C13-C14-N15 -1°; C13-C14-N15-H37 -177° | 2.65
4: C1-C2-C3-O4 -45°; C2-C3-C5-C6 -173°; C6-C7-O8-C9 -162°; N12-C13-C14-N15 16°; C13-C14-N15-H37 171° | 7.57
5: C1-C2-C3-O4 -14°; C2-C3-C5-C6 6°; C6-C7-O8-C9 -165°; N12-C13-C14-N15 10°; C13-C14-N15-H37 172° | 8.36

CCC(=O)[C@@H]1C[C@@H](OC)CCN[C@]2(C(N)=O)CC[C@H]12

1: C1-C2-C3-O4 -2°; C2-C3-C5-C6 -63°; C6-C7-O8-C9 -166°; N12-C13-C14-N15 133°; C13-C14-N15-H37 173° | 0.00
2: C1-C2-C3-O4 12°; C2-C3-C5-C6 -151°; C6-C7-O8-C9 -70°; N12-C13-C14-N15 -28°; C13-C14-N15-H37 3° | 4.70
3: C1-C2-C3-O4 -11°; C2-C3-C5-C6 -83°; C6-C7-O8-C9 -154°; N12-C13-C14-N15 -35°; C13-C14-N15-H37 177° | 6.05
4: C1-C2-C3-O4 13°; C2-C3-C5-C6 77°; C6-C7-O8-C9 -67°; N12-C13-C14-N15 -26°; C13-C14-N15-H37 18° | 7.54
5: C1-C2-C3-O4 10°; C2-C3-C5-C6 -148°; C6-C7-O8-C9 59°; N12-C13-C14-N15 -72°; C13-C14-N15-H37 -175° | 8.67

FC(F)c1nnc(Nc2ncc(C#CC3CC3)s2)[nH]1

1: F1-C2-C4-N5 -121°; N6-C7-N8-C9 180°; C7-N8-C9-N10 0°; hydrogen bond N19-H···N10 2.09 Å | 0.00
2: F1-C2-C4-N5 -123°; N6-C7-N8-C9 179°; C7-N8-C9-N10 1°; hydrogen bond N19-H···N10 2.09 Å | 0.00
3: F1-C2-C4-N5 -121°; N6-C7-N8-C9 -177°; C7-N8-C9-N10 -3°; hydrogen bond N19-H···N10 2.09 Å | 0.77
4: F1-C2-C4-N5 -122°; N6-C7-N8-C9 0°; C7-N8-C9-N10 -179° | 21.53
5: F1-C2-C4-N5 -121°; N6-C7-N8-C9 -180°; C7-N8-C9-N10 180° | 26.04

COc1nc(S(=O)(=O)N[C@@H]2CNCO2)sc1C(F)(F)F

1: C1-O2-C3-N4 1°; N4-C5-S6-O7 -56°; C5-S6-N9-C10 66°; S6-N9-C10-C11 65°; S15-C16-C17-F18 -122°; hydrogen bond N12-H···O8 2.27 Å | 0.00
2: C1-O2-C3-N4 0°; N4-C5-S6-O7 -170°; C5-S6-N9-C10 -63°; S6-N9-C10-C11 -90°; S15-C16-C17-F18 -1° | 4.80
3: C1-O2-C3-N4 -2°; N4-C5-S6-O7 58°; C5-S6-N9-C10 -62°; S6-N9-C10-C11 -79°; S15-C16-C17-F18 124° | 11.26
4: C1-O2-C3-N4 2°; N4-C5-S6-O7 180°; C5-S6-N9-C10 -70°; S6-N9-C10-C11 -77°; S15-C16-C17-F18 120° | 12.49